# Computed deprotonation enthalpies (isolated molecules, 298.15 K, machine-learned potential, ±0.5 kcal/mol)

## C=CC(C=O)C1CO1

| ion formed | atom | deprotonation enthalpy (kcal/mol) |
| --- | --- | --- |
| C=C[C-](C=O)C1CO1 | C | 341.8 |

## O=[N+]([O-])C1(CCO)CS1

| ion formed | atom | deprotonation enthalpy (kcal/mol) |
| --- | --- | --- |
| O=[N+]([O-])C1(CC[O-])CS1 | O | 359.7 |

## SC=CC1CCC1

| ion formed | atom | deprotonation enthalpy (kcal/mol) |
| --- | --- | --- |
| [S-]C=CC1CCC1 | S | 343.2 |

## OCCCCBr

| ion formed | atom | deprotonation enthalpy (kcal/mol) |
| --- | --- | --- |
| [O-]CCCCBr | O | 369.1 |

## C=CC(=O)CCC#N

| ion formed | atom | deprotonation enthalpy (kcal/mol) |
| --- | --- | --- |
| C=CC(=O)[CH-]CC#N | C | 349.0 |
| C=CC(=O)C[CH-]C#N | C | 363.6 |

## CC#CC(O)COC

| ion formed | atom | deprotonation enthalpy (kcal/mol) |
| --- | --- | --- |
| CC#CC([O-])COC | O | 368.8 |

## C=CCC(O)C(O)C=O

| ion formed | atom | deprotonation enthalpy (kcal/mol) |
| --- | --- | --- |
| C=CCC(O)[C-](O)C=O | C | 351.2 |
| C=CCC(O)C([O-])C=O | O | 352.7 |
| C=CCC([O-])C(O)C=O | O | 354.6 |

## CC1CC(N)CO1

| ion formed | atom | deprotonation enthalpy (kcal/mol) |
| --- | --- | --- |
| CC1CC([NH-])CO1 | N | 389.7 |

## CNC1(S)CC1CO

| ion formed | atom | deprotonation enthalpy (kcal/mol) |
| --- | --- | --- |
| CNC1([S-])CC1CO | S | 339.9 |
| C[N-]C1(S)CC1CO | N | 366.7 |

## C#Cn1ccc(N)c1

| ion formed | atom | deprotonation enthalpy (kcal/mol) |
| --- | --- | --- |
| [C-]#Cn1ccc(N)c1 | C | 370.1 |
| C#Cn1ccc([NH-])c1 | N | 371.7 |

## C=CC(O)=CC(C)=O

| ion formed | atom | deprotonation enthalpy (kcal/mol) |
| --- | --- | --- |
| C=CC([O-])=CC(C)=O | O | 342.7 |